Effects of one substituent (calculated, gas phase, 298.15 K, machine-learned potential, ±0.03 eV):

**Bond dissociation enthalpy**

substituent: molecule, product, bond dissociation enthalpy (eV)
cyano: CP(C)C(=N)CC#N, CP(C)[C]=N + [CH2]C#N, 3.235
methoxy: COCC(=N)P(C)C, [CH2]OC + CP(C)[C]=N, 3.458
H: CC(=N)P(C)C, [CH3] + CP(C)[C]=N, 3.579
fluoromethyl: CP(C)C(=N)CCF, CP(C)[C]=N + [CH2]CF, 3.597
fluoro: CP(C)C(=N)CF, CP(C)[C]=N + [CH2]F, 3.638

**Exchange of bromine for amino with N**

substituent: molecule, product, reaction enthalpy (eV)
trifluoromethoxy: FC(F)(F)OCC(Br)OC(F)(F)F, NC(COC(F)(F)F)OC(F)(F)F + Br, -0.246
methylsulfonyl: CS(=O)(=O)C(Br)COC(F)(F)F, CS(=O)(=O)C(N)COC(F)(F)F + Br, -0.096
trifluoromethyl: FC(F)(F)OCC(Br)C(F)(F)F, NC(COC(F)(F)F)C(F)(F)F + Br, -0.075
fluoromethyl: FCC(Br)COC(F)(F)F, NC(CF)COC(F)(F)F + Br, 0.073
H: FC(F)(F)OCCBr, NCCOC(F)(F)F + Br, 0.125

**Oxidation of the sulfur atom with hydrogen peroxide with OO**

H: CSCc1ccc(C#N)cc1, CS(=O)Cc1ccc(C#N)cc1 + O, -2.275
ethyl: CCCSCc1ccc(C#N)cc1, CCCS(=O)Cc1ccc(C#N)cc1 + O, -2.263
allyl: C=CCCSCc1ccc(C#N)cc1, C=CCCS(=O)Cc1ccc(C#N)cc1 + O, -2.250
benzyl: N#Cc1ccc(CSCCc2ccccc2)cc1, N#Cc1ccc(CS(=O)CCc2ccccc2)cc1 + O, -2.218
formyl: N#Cc1ccc(CSCC=O)cc1, N#Cc1ccc(CS(=O)CC=O)cc1 + O, -2.124